Computed effects of one substituent (gas phase)

Length of the C:N bond

| substituent | molecule | length of the C:N bond (Å) |
| --- | --- | --- |
| methylthio | CSc1cc(C)no1 | 1.309 |
| cyclopropyl | Cc1cc(C2CC2)on1 | 1.308 |
| acetamido | CC(=O)Nc1cc(C)no1 | 1.308 |
| hydroxy | Cc1cc(O)on1 | 1.309 |
| fluoro | Cc1cc(F)on1 | 1.310 |
| isopropyl | Cc1cc(C(C)C)on1 | 1.308 |
| methoxycarbonyl | COC(=O)c1cc(C)no1 | 1.312 |
| hydroxymethyl | Cc1cc(CO)on1 | 1.308 |
| methoxy | COc1cc(C)no1 | 1.308 |
| carboxy | Cc1cc(C(=O)O)on1 | 1.312 |
| benzyl | Cc1cc(Cc2ccccc2)on1 | 1.308 |
| methyl | Cc1cc(C)on1 | 1.308 |
| ethyl | CCc1cc(C)no1 | 1.309 |
| cyano | Cc1cc(C#N)on1 | 1.310 |
| aminomethyl | Cc1cc(CN)on1 | 1.308 |
| ethynyl | C#Cc1cc(C)no1 | 1.310 |
| formyl | Cc1cc(C=O)on1 | 1.313 |
| methylsulfonyl | Cc1cc(S(C)(=O)=O)on1 | 1.310 |
| dimethylamino | Cc1cc(N(C)C)on1 | 1.308 |

Length of the C=O bond

| substituent | molecule | length of the C=O bond (Å) |
| --- | --- | --- |
| tert-butyl | COCOC(=O)CC(C)(C)C | 1.202 |
| mercapto | COCOC(=O)CS | 1.204 |
| trifluoromethyl | COCOC(=O)CC(F)(F)F | 1.198 |
| benzyl | COCOC(=O)CCc1ccccc1 | 1.207 |
| acetyl | COCOC(=O)CC(C)=O | 1.202 |
| formyl | COCOC(=O)CC=O | 1.199 |
| methylperoxy | COCOC(=O)COOC | 1.202 |
| hydroxy | COCOC(=O)CO | 1.206 |
| nitro | COCOC(=O)C[N+](=O)[O-] | 1.198 |
| methylsulfonyl | COCOC(=O)CS(C)(=O)=O | 1.203 |
| phenyl | COCOC(=O)Cc1ccccc1 | 1.200 |
| ethynyl | C#CCC(=O)OCOC | 1.204 |
| methoxy | COCOC(=O)COC | 1.202 |
| hydroxymethyl | COCOC(=O)CCO | 1.206 |
| H | COCOC(C)=O | 1.205 |
| chloro | COCOC(=O)CCl | 1.197 |
| dimethoxyphosphoryl | COCOC(=O)CP(=O)(OC)OC | 1.199 |
| ethyl | CCCC(=O)OCOC | 1.204 |
| carbamoyl | COCOC(=O)CC(N)=O | 1.211 |
| aminomethyl | COCOC(=O)CCN | 1.206 |

Length of the N:O bond

| substituent | molecule | length of the N:O bond (Å) |
| --- | --- | --- |
| benzyl | O=Cc1cc(Cc2ccccc2)no1 | 1.387 |
| aminomethyl | NCc1cc(C=O)on1 | 1.385 |
| carboxy | O=Cc1cc(C(=O)O)no1 | 1.373 |
| isopropyl | CC(C)c1cc(C=O)on1 | 1.388 |
| dimethylamino | CN(C)c1cc(C=O)on1 | 1.394 |
| bromo | O=Cc1cc(Br)no1 | 1.386 |
| carbamoyl | NC(=O)c1cc(C=O)on1 | 1.374 |
| ethyl | CCc1cc(C=O)on1 | 1.387 |
| acetyl | CC(=O)c1cc(C=O)on1 | 1.374 |
| methylthio | CSc1cc(C=O)on1 | 1.392 |
| ethynyl | C#Cc1cc(C=O)on1 | 1.377 |
| mercapto | O=Cc1cc(S)no1 | 1.390 |
| nitro | O=Cc1cc([N+](=O)[O-])no1 | 1.370 |
| acetamido | CC(=O)Nc1cc(C=O)on1 | 1.382 |
| fluoro | O=Cc1cc(F)no1 | 1.383 |
| methylsulfonyl | CS(=O)(=O)c1cc(C=O)on1 | 1.380 |
| H | O=Cc1ccno1 | 1.383 |
| cyano | N#Cc1cc(C=O)on1 | 1.370 |
| chloro | O=Cc1cc(Cl)no1 | 1.383 |
| trifluoromethyl | O=Cc1cc(C(F)(F)F)no1 | 1.373 |